## Conformers of O=[N+]([O-])c1ccc([C@H](CO)CC2CC2)cc1, calculated (isolated molecules, atoms numbered as in the SMILES, hydrogens last, machine-learned potential, ±0.004 eV)

| conformer | shape | ΔE (eV) |
| --- | --- | --- |
| 1 | O1-N2-C4-C5 180°; C6-C7-C8-C9 -112°; C7-C8-C9-O10 173°; C8-C9-O10-H22 -180°; C7-C8-C11-C12 -62° | 0.000 |
| 2 | O1-N2-C4-C5 -1°; C6-C7-C8-C9 -115°; C7-C8-C9-O10 -71°; C8-C9-O10-H22 173°; C7-C8-C11-C12 -171° | 0.016 |
| 3 | O1-N2-C4-C5 0°; C6-C7-C8-C9 -120°; C7-C8-C9-O10 172°; C8-C9-O10-H22 -179°; C7-C8-C11-C12 -64° | 0.018 |
| 4 | O1-N2-C4-C5 180°; C6-C7-C8-C9 -117°; C7-C8-C9-O10 -74°; C8-C9-O10-H22 174°; C7-C8-C11-C12 -176° | 0.022 |
| 5 | O1-N2-C4-C5 0°; C6-C7-C8-C9 34°; C7-C8-C9-O10 173°; C8-C9-O10-H22 -177°; C7-C8-C11-C12 65° | 0.039 |